## Computed conformers (isolated molecules, atoms numbered as in the SMILES, hydrogens last, from a machine-learned potential, ±0.1 kcal/mol)

### c1ccc(SC/N=N/[C@H]2CCCC[C@H]3SCC[C@@H]3C2)cc1

conformer	shape	ΔE (kcal/mol)
1	C3-C4-S5-C6 -125°; C4-S5-C6-N7 61°; S5-C6-N7-N8 -113°; N7-N8-C9-C10 134°	0.00
2	C3-C4-S5-C6 97°; C4-S5-C6-N7 75°; S5-C6-N7-N8 113°; N7-N8-C9-C10 123°	0.52
3	C3-C4-S5-C6 125°; C4-S5-C6-N7 -62°; S5-C6-N7-N8 111°; N7-N8-C9-C10 -93°	0.76
4	C3-C4-S5-C6 -131°; C4-S5-C6-N7 62°; S5-C6-N7-N8 -105°; N7-N8-C9-C10 151°	0.96

### c1ccc(SC/N=N/[C@H]2CCCC[C@@H]3SCC[C@H]3C2)cc1

conformer	shape	ΔE (kcal/mol)
1	C3-C4-S5-C6 53°; C4-S5-C6-N7 60°; S5-C6-N7-N8 -112°; N7-N8-C9-C10 129°	0.00
2	C3-C4-S5-C6 -64°; C4-S5-C6-N7 -61°; S5-C6-N7-N8 111°; N7-N8-C9-C10 122°	0.32
3	C3-C4-S5-C6 -60°; C4-S5-C6-N7 -61°; S5-C6-N7-N8 110°; N7-N8-C9-C10 118°	0.35
4	C3-C4-S5-C6 -65°; C4-S5-C6-N7 -61°; S5-C6-N7-N8 112°; N7-N8-C9-C10 123°	1.88
5	C3-C4-S5-C6 -133°; C4-S5-C6-N7 62°; S5-C6-N7-N8 -108°; N7-N8-C9-C10 144°	1.97

### C=C[C@H](CO)O/C=C/CCl

conformer	shape	ΔE (kcal/mol)
1	C1-C2-C3-C4 110°; C2-C3-C4-O5 175°; C3-C4-O5-H17 57°; C2-C3-O6-C7 -78°; C3-O6-C7-C8 172°	0.00
2	C1-C2-C3-C4 -119°; C2-C3-C4-O5 179°; C3-C4-O5-H17 54°; C2-C3-O6-C7 -71°; C3-O6-C7-C8 -178°	0.17
3	C1-C2-C3-C4 -96°; C2-C3-C4-O5 64°; C3-C4-O5-H17 -59°; C2-C3-O6-C7 -73°; C3-O6-C7-C8 -1°	0.33
4	C1-C2-C3-C4 -124°; C2-C3-C4-O5 -60°; C3-C4-O5-H17 -59°; C2-C3-O6-C7 -66°; C3-O6-C7-C8 -172°	0.74
5	C1-C2-C3-C4 -101°; C2-C3-C4-O5 69°; C3-C4-O5-H17 -58°; C2-C3-O6-C7 -157°; C3-O6-C7-C8 -2°	1.27

### C=C[C@H](CO)O/C=C\CCl

conformer	shape	ΔE (kcal/mol)
1	C1-C2-C3-C4 111°; C2-C3-C4-O5 175°; C3-C4-O5-H17 57°; C2-C3-O6-C7 -78°; C3-O6-C7-C8 162°	0.00
2	C1-C2-C3-C4 -117°; C2-C3-C4-O5 180°; C3-C4-O5-H17 54°; C2-C3-O6-C7 -71°; C3-O6-C7-C8 163°	0.63
3	C1-C2-C3-C4 -116°; C2-C3-C4-O5 180°; C3-C4-O5-H17 54°; C2-C3-O6-C7 -70°; C3-O6-C7-C8 171°	0.67
4	C1-C2-C3-C4 -122°; C2-C3-C4-O5 -59°; C3-C4-O5-H17 -57°; C2-C3-O6-C7 -64°; C3-O6-C7-C8 -174°	1.29
5	C1-C2-C3-C4 -124°; C2-C3-C4-O5 -60°; C3-C4-O5-H17 -60°; C2-C3-O6-C7 -68°; C3-O6-C7-C8 -167°	1.40

### C[S@](=O)c1cccc(/C=C/Cc2ccccc2)c1

conformer	shape	ΔE (kcal/mol)
1	C1-S2-C4-C5 -77°; C7-C8-C9-C10 -176°; C9-C10-C11-C12 0°; C10-C11-C12-C13 -88°	0.00
2	C1-S2-C4-C5 -78°; C7-C8-C9-C10 169°; C9-C10-C11-C12 -1°; C10-C11-C12-C13 -90°	0.05
3	C1-S2-C4-C5 -76°; C7-C8-C9-C10 -169°; C9-C10-C11-C12 -118°; C10-C11-C12-C13 69°	0.42
4	C1-S2-C4-C5 101°; C7-C8-C9-C10 159°; C9-C10-C11-C12 -2°; C10-C11-C12-C13 88°	0.53
5	C1-S2-C4-C5 -79°; C7-C8-C9-C10 -8°; C9-C10-C11-C12 118°; C10-C11-C12-C13 132°	0.56

### C[S@](=O)c1cccc(/C=C\Cc2ccccc2)c1

conformer	shape	ΔE (kcal/mol)
1	C1-S2-C4-C5 117°; C7-C8-C9-C10 -136°; C9-C10-C11-C12 -102°; C10-C11-C12-C13 7°	0.00
2	C1-S2-C4-C5 -87°; C7-C8-C9-C10 -139°; C9-C10-C11-C12 -114°; C10-C11-C12-C13 -63°	0.01
3	C1-S2-C4-C5 -71°; C7-C8-C9-C10 141°; C9-C10-C11-C12 116°; C10-C11-C12-C13 -112°	0.39
4	C1-S2-C4-C5 -76°; C7-C8-C9-C10 148°; C9-C10-C11-C12 -141°; C10-C11-C12-C13 -106°	1.25